Effects of one substituent, calculated (isolated molecules, 298.15 K, machine-learned potential, ±0.5 kcal/mol):

Bond dissociation enthalpy:

| substituent | molecule | product | bond dissociation enthalpy (kcal/mol) |
| --- | --- | --- | --- |
| hydroxy | O=C(NCO)NC[N+](=O)[O-] | [NH]C(=O)NCO + [CH2][N+](=O)[O-] | 93.8 |
| carboxy | O=C(O)CNC(=O)NC[N+](=O)[O-] | [NH]C(=O)NCC(=O)O + [CH2][N+](=O)[O-] | 93.7 |
| aminomethyl | NCCNC(=O)NC[N+](=O)[O-] | [NH]C(=O)NCCN + [CH2][N+](=O)[O-] | 95.2 |
| carbamoyl | NC(=O)CNC(=O)NC[N+](=O)[O-] | [NH]C(=O)NCC(N)=O + [CH2][N+](=O)[O-] | 93.3 |
| dimethylamino | CN(C)CNC(=O)NC[N+](=O)[O-] | CN(C)CNC([NH])=O + [CH2][N+](=O)[O-] | 95.7 |
| vinyl | C=CCNC(=O)NC[N+](=O)[O-] | C=CCNC([NH])=O + [CH2][N+](=O)[O-] | 93.5 |
| cyclopropyl | O=C(NCC1CC1)NC[N+](=O)[O-] | [NH]C(=O)NCC1CC1 + [CH2][N+](=O)[O-] | 92.8 |
| chloro | O=C(NCCl)NC[N+](=O)[O-] | [NH]C(=O)NCCl + [CH2][N+](=O)[O-] | 93.2 |
| tert-butyl | CC(C)(C)CNC(=O)NC[N+](=O)[O-] | CC(C)(C)CNC([NH])=O + [CH2][N+](=O)[O-] | 93.2 |
| methylsulfonyl | CS(=O)(=O)CNC(=O)NC[N+](=O)[O-] | CS(=O)(=O)CNC([NH])=O + [CH2][N+](=O)[O-] | 94.8 |
| methyl | CCNC(=O)NC[N+](=O)[O-] | CCNC([NH])=O + [CH2][N+](=O)[O-] | 92.8 |
| hydroxymethyl | O=C(NCCO)NC[N+](=O)[O-] | [NH]C(=O)NCCO + [CH2][N+](=O)[O-] | 95.2 |
| methoxycarbonyl | COC(=O)CNC(=O)NC[N+](=O)[O-] | COC(=O)CNC([NH])=O + [CH2][N+](=O)[O-] | 93.7 |
| nitro | O=C(NC[N+](=O)[O-])NC[N+](=O)[O-] | [NH]C(=O)NC[N+](=O)[O-] + [CH2][N+](=O)[O-] | 94.3 |
| methylthio | CSCNC(=O)NC[N+](=O)[O-] | CSCNC([NH])=O + [CH2][N+](=O)[O-] | 93.8 |
| acetyl | CC(=O)CNC(=O)NC[N+](=O)[O-] | CC(=O)CNC([NH])=O + [CH2][N+](=O)[O-] | 93.9 |
| mercapto | O=C(NCS)NC[N+](=O)[O-] | [NH]C(=O)NCS + [CH2][N+](=O)[O-] | 93.4 |
| methoxy | COCNC(=O)NC[N+](=O)[O-] | COCNC([NH])=O + [CH2][N+](=O)[O-] | 95.1 |
| bromo | O=C(NCBr)NC[N+](=O)[O-] | [NH]C(=O)NCBr + [CH2][N+](=O)[O-] | 93.6 |
| ethynyl | C#CCNC(=O)NC[N+](=O)[O-] | C#CCNC([NH])=O + [CH2][N+](=O)[O-] | 93.0 |

Deprotonation enthalpy:

| substituent | molecule | product | deprotonation enthalpy (kcal/mol) |
| --- | --- | --- | --- |
| nitro | COCC(=O)OC[N+](=O)[O-] | COCC(=O)O[CH-][N+](=O)[O-] | 347.3 |
| cyano | COCC(=O)OCC#N | COCC(=O)O[CH-]C#N | 360.9 |
| formyl | COCC(=O)OCC=O | COCC(=O)O[CH-]C=O | 354.5 |
| methoxycarbonyl | COCC(=O)OCC(=O)OC | COCC(=O)O[CH-]C(=O)OC | 363.8 |
| carbamoyl | COCC(=O)OCC(N)=O | COCC(=O)O[CH-]C(N)=O | 366.7 |
| acetyl | COCC(=O)OCC(C)=O | COCC(=O)O[CH-]C(C)=O | 357.8 |
| methylsulfonyl | COCC(=O)OCS(C)(=O)=O | COCC(=O)O[CH-]S(C)(=O)=O | 360.4 |
| carboxy | COCC(=O)OCC(=O)O | COCC(=O)O[CH-]C(=O)O | 360.9 |

| substituent | molecule | product | deprotonation enthalpy (kcal/mol) |
| --- | --- | --- | --- |
| methylsulfonyl | CS(=O)(=O)CC#CCC(N)=O | CS(=O)(=O)[CH-]C#CCC(N)=O | 342.2 |
| nitro | NC(=O)CC#CC[N+](=O)[O-] | NC(=O)CC#C[CH-][N+](=O)[O-] | 329.7 |
| formyl | NC(=O)CC#CCC=O | NC(=O)CC#C[CH-]C=O | 336.6 |
| methoxycarbonyl | COC(=O)CC#CCC(N)=O | COC(=O)[CH-]C#CCC(N)=O | 344.5 |
| cyano | N#CCC#CCC(N)=O | N#C[CH-]C#CCC(N)=O | 342.5 |
| acetyl | CC(=O)CC#CCC(N)=O | CC(=O)[CH-]C#CCC(N)=O | 339.5 |
| carboxy | NC(=O)CC#CCC(=O)O | NC(=O)CC#C[CH-]C(=O)O | 341.4 |